**Conformers (calculated, gas phase, atoms numbered as in the SMILES, hydrogens last, machine-learned potential, ±0.1 kcal/mol)**

CO[C@H]1C[C@H]2OCCC[C@@H]2CN1C

conformer,shape,energy above the lowest (kcal/mol)
1,C1-O2-C3-C4 -60°; O2 on C3 equatorial; O6 on C5 equatorial; C9 on C10 equatorial; C13 on N12 equatorial; C4 on C5 equatorial; C11 on C10 equatorial,0.00
2,C1-O2-C3-C4 85°; O2 on C3 equatorial; O6 on C5 equatorial; C9 on C10 equatorial; C13 on N12 equatorial; C4 on C5 equatorial; C11 on C10 equatorial,0.92
3,C1-O2-C3-C4 79°,3.42
4,C1-O2-C3-C4 75°; O2 on C3 equatorial; O6 on C5 equatorial; C9 on C10 equatorial; C13 on N12 axial; C4 on C5 equatorial; C11 on C10 equatorial,4.28
5,C1-O2-C3-C4 84°; O2 on C3 equatorial; O6 on C5 equatorial; C9 on C10 equatorial; C13 on N12 axial; C4 on C5 equatorial; C11 on C10 equatorial,4.30

CO[C@H]1C[C@@H]2OCCC[C@H]2CN1C

conformer,shape,energy above the lowest (kcal/mol)
1,C1-O2-C3-C4 78°; O2 on C3 axial; O6 on C5 equatorial; C9 on C10 equatorial; C13 on N12 equatorial; C4 on C5 equatorial; C11 on C10 equatorial,0.00
2,C1-O2-C3-C4 -50°; O2 on C3 axial; O6 on C5 equatorial; C9 on C10 equatorial; C13 on N12 equatorial; C4 on C5 equatorial; C11 on C10 equatorial,5.07
3,C1-O2-C3-C4 -63°,7.14